**Computed electron affinities of radicals (gas phase, 298.15 K, machine-learned potential, ±2 kJ/mol)**

radical	anion	electron affinity (kJ/mol)
COC1CC[N]C1C=C[Si](C)(C)C	COC1CC[N-]C1C=C[Si](C)(C)C	105
CC(C)(C)CC(=O)NCC[NH]	CC(C)(C)CC(=O)NCC[NH-]	145
CC(C)(C)[CH]C(=O)NCCN	CC(C)(C)[CH-]C(=O)NCCN	159
COC(=O)[CH]NC(=O)OCSC	COC(=O)[CH-]NC(=O)OCSC	161
C=CCC[C](C#N)CC#N	C=CCC[C-](C#N)CC#N	189
C=CCCC(C#N)[CH]C#N	C=CCCC(C#N)[CH-]C#N	205
C=CC(O)CC(=O)[CH]CCO	C=CC(O)CC(=O)[CH-]CCO	247
C=CC([O])CC(=O)CCCO	C=CC([O-])CC(=O)CCCO	266
C=CC(O)[CH]C(=O)CCCO	C=CC(O)[CH-]C(=O)CCCO	269
CC(C)(C)CC(=O)[N]CCN	CC(C)(C)CC(=O)[N-]CCN	281
COC(=O)C[N]C(=O)OCSC	COC(=O)C[N-]C(=O)OCSC	308
[C]#Cc1nc(O)cc(Cc2ccccc2)n1	[C-]#Cc1nc(O)cc(Cc2ccccc2)n1	348
C#Cc1nc([O])cc(Cc2ccccc2)n1	C#Cc1nc([O-])cc(Cc2ccccc2)n1	356